**Calculated bond strengths of C=Cc1ccc[nH]1 (isolated molecules, 298.15 K, from a machine-learned potential, ±0.4 kcal/mol)**

bond,radicals formed,bond dissociation enthalpy (kcal/mol)
N-H,C=CC1=CC=C[N]1 + [H] (hydrogen atom),88.9
C-H,C=[C]c1ccc[nH]1 + [H] (hydrogen atom),103.9
C-H,[CH]=Cc1ccc[nH]1 + [H] (hydrogen atom),110.8
C-H,C=Cc1[c]cc[nH]1 + [H] (hydrogen atom),119.4
C-H,C=Cc1c[c]c[nH]1 + [H] (hydrogen atom),119.5
C-H,C=Cc1cc[c][nH]1 + [H] (hydrogen atom),119.6
C-C,[CH]=C (vinyl radical) + [c]1ccc[nH]1,125.1